**Bonds broken and formed, computed (isolated molecules, 298.15 K, bond dissociation enthalpies in kJ/mol, ±2 kJ/mol)**

CCCC=CC1CC1 + Br -> BrCCC=CC1CC1 + C: ΔH 6 kJ/mol
  broken: C-C in CCCC=CC1CC1 376, Br-H in Br 365
  formed: C-Br in BrCCC=CC1CC1 297, C-H in C 438

O=CCC#CCBr + F -> O=CCC#CF + CBr: ΔH 120 kJ/mol
  broken: C-C in O=CCC#CCBr 511, F-H in F 570
  formed: C-F in O=CCC#CF 540, C-H in CBr 421